Calculated conformers (isolated molecules, atoms numbered as in the SMILES, hydrogens last, ±0.4 kJ/mol)

N#CC(=C=O)CC1CCC1:

conformer: shape | relative energy (kJ/mol)
1: C2-C3-C6-C7 -63°; C3-C6-C7-C8 -67° | 0.00
2: C2-C3-C6-C7 -83°; C3-C6-C7-C8 -58° | 3.49
3: C2-C3-C6-C7 -80°; C3-C6-C7-C8 -51° | 6.92

19
N#CC(=C=O)CC1CCC1 conformer 1, 0.00 kJ/mol
N -1.5274 -2.1596 2.7504
C -0.8442 -2.1218 1.8138
C 0.0175 -2.0036 0.6910
C -0.0039 -2.9646 -0.2203
O 0.0124 -3.7850 -1.0342
C 0.8930 -0.7776 0.5045
C 0.0669 0.4780 0.3232
C -0.7807 0.6205 -0.9597
C -0.4037 2.1188 -0.9804
C 0.7952 1.7840 -0.0656
H 1.5532 -0.6842 1.3689
H 1.5265 -0.9287 -0.3717
H -0.5578 0.6432 1.2033
H -1.8333 0.3535 -0.9102
H -0.3141 0.0855 -1.7893
H -1.1450 2.7180 -0.4551
H -0.1941 2.5758 -1.9439
H 1.6886 1.5664 -0.6529
H 1.0510 2.4816 0.7281

19
N#CC(=C=O)CC1CCC1 conformer 2, 3.49 kJ/mol
N 1.7845 -2.6624 1.5231
C 1.7576 -1.8210 0.7248
C 1.7113 -0.7469 -0.2029
C 2.0141 -1.0121 -1.4661
O 2.2787 -1.1997 -2.5750
C 1.3276 0.6612 0.2197
C -0.1709 0.9057 0.3033
C -1.0545 0.6864 -0.9428
C -2.1803 0.2182 0.0058
C -1.0978 -0.0638 1.0712
H 1.7685 1.3684 -0.4854
H 1.7974 0.8468 1.1865
H -0.3259 1.9202 0.6770
H -1.2410 1.5384 -1.5931
H -0.6843 -0.1481 -1.5404
H -2.8187 1.0496 0.2995
H -2.8014 -0.6130 -0.3171
H -0.7444 -1.0917 1.0012
H -1.3204 0.1638 2.1109

19
N#CC(=C=O)CC1CCC1 conformer 3, 6.92 kJ/mol
N 2.0521 0.6852 2.5365
C 1.5644 1.0011 1.5325
C 0.9144 1.3820 0.3286
C 1.6773 1.7910 -0.6757
O 2.3061 2.1618 -1.5714
C -0.5976 1.3397 0.1700
C -1.1797 -0.0366 -0.1262
C -0.5068 -0.7925 -1.2991
C 0.2100 -1.7074 -0.2792
C -0.7405 -1.1825 0.8217
H -1.0322 1.7404 1.0870
H -0.8728 2.0213 -0.6368
H -2.2590 0.0848 -0.2219
H 0.1239 -0.2026 -1.9650
H -1.2332 -1.3320 -1.9033
H 1.2428 -1.4112 -0.1074
H 0.1817 -2.7753 -0.4797
H -0.2905 -0.8973 1.7705
H -1.5603 -1.8701 1.0191

CC(=O)C#CCOC(=O)c1cnn[nH]1:

1: C5-C6-O7-C8 78°; C6-O7-C8-O9 2°; O7-C8-C10-C11 1° | 0.00
2: C5-C6-O7-C8 -76°; C6-O7-C8-O9 -2°; O7-C8-C10-C11 0° | 0.01
3: C5-C6-O7-C8 -179°; C6-O7-C8-O9 0°; O7-C8-C10-C11 0° | 0.91
4: C5-C6-O7-C8 -77°; C6-O7-C8-O9 -2°; O7-C8-C10-C11 0° | 1.15
5: C5-C6-O7-C8 -180°; C6-O7-C8-O9 0°; O7-C8-C10-C11 -180° | 4.03

FC(F)(F)c1ccc([C@H]2CSCS2)cc1:

1: F1-C2-C5-C6 -149°; C7-C8-C9-C10 163° | 0.00
2: F1-C2-C5-C6 153°; C7-C8-C9-C10 -60° | 0.71

C[C@H](O)C(=O)Cc1ccc(N)cc1:

1: C1-C2-O3-H18 -124°; C1-C2-C4-O5 122°; C2-C4-C6-C7 -58°; C4-C6-C7-C8 -62°; C9-C10-N11-H23 27°; hydrogen bond O3-H···O5 1.98 Å | 0.00
2: C1-C2-O3-H18 -122°; C1-C2-C4-O5 120°; C2-C4-C6-C7 -62°; C4-C6-C7-C8 -68°; C9-C10-N11-H23 -157°; hydrogen bond O3-H···O5 1.98 Å | 0.37
3: C1-C2-O3-H18 -126°; C1-C2-C4-O5 123°; C2-C4-C6-C7 -157°; C4-C6-C7-C8 -72°; C9-C10-N11-H23 27°; hydrogen bond O3-H···O5 1.99 Å | 4.13
4: C1-C2-O3-H18 -96°; C1-C2-C4-O5 94°; C2-C4-C6-C7 60°; C4-C6-C7-C8 -105°; C9-C10-N11-H23 -156°; hydrogen bond O3-H···O5 2.07 Å | 5.19
5: C1-C2-O3-H18 -115°; C1-C2-C4-O5 112°; C2-C4-C6-C7 163°; C4-C6-C7-C8 -100°; C9-C10-N11-H23 -26°; hydrogen bond O3-H···O5 1.98 Å | 6.49